# Conformers (computed, gas phase, atoms numbered as in the SMILES, hydrogens last, machine-learned potential, ±0.4 kJ/mol)

## c1ccc(C[C@@H]2[C@@H]3[C@H](Oc4ccccc4)[C@H]23)cc1

| conformer | shape | ΔE (kJ/mol) |
| --- | --- | --- |
| 1 | C3-C4-C5-C6 92°; C4-C5-C6-C7 -76°; C7-C8-O9-C10 69°; C8-O9-C10-C11 -172° | 0.00 |
| 2 | C3-C4-C5-C6 88°; C4-C5-C6-C7 -75°; C7-C8-O9-C10 75°; C8-O9-C10-C11 -178° | 0.10 |
| 3 | C3-C4-C5-C6 -96°; C4-C5-C6-C7 -70°; C7-C8-O9-C10 -152°; C8-O9-C10-C11 179° | 3.04 |

## c1ccc(C[C@H]2[C@@H]3[C@@H](c4cccs4)[C@H]23)cc1

| conformer | shape | ΔE (kJ/mol) |
| --- | --- | --- |
| 1 | C3-C4-C5-C6 88°; C4-C5-C6-C7 -37°; C7-C8-C9-C10 117° | 0.00 |
| 2 | C3-C4-C5-C6 81°; C4-C5-C6-C7 83°; C7-C8-C9-C10 105° | 1.16 |
| 3 | C3-C4-C5-C6 83°; C4-C5-C6-C7 -156°; C7-C8-C9-C10 108° | 1.22 |
| 4 | C3-C4-C5-C6 92°; C4-C5-C6-C7 86°; C7-C8-C9-C10 119° | 1.46 |
| 5 | C3-C4-C5-C6 -95°; C4-C5-C6-C7 82°; C7-C8-C9-C10 -62° | 1.77 |

## c1ccc(O[C@@H]2[C@@H]3[C@H](c4ccncc4)[C@H]23)cc1

| conformer | shape | ΔE (kJ/mol) |
| --- | --- | --- |
| 1 | C3-C4-O5-C6 -11°; C4-O5-C6-C7 -70°; C7-C8-C9-C10 -132° | 0.00 |
| 2 | C3-C4-O5-C6 168°; C4-O5-C6-C7 -67°; C7-C8-C9-C10 54° | 0.13 |

## CC(=O)N[C@@H]1[C@@H]2C=C[C@@H]21

| conformer | shape | ΔE (kJ/mol) |
| --- | --- | --- |
| 1 | C1-C2-N4-C5 180°; C2-N4-C5-C6 -140° | 0.00 |
| 2 | C1-C2-N4-C5 2°; C2-N4-C5-C6 -64° | 6.18 |